## Computed tautomeric equilibria (gas phase, 298.15 K, ±0.018 eV)

tautomer A        tautomer B        ΔH (A to B) (eV)  ΔG (A to B) (eV)
CON1CC(O)CC1=O    CON1CC(O)C=C1O    0.796             0.800
CON1CC(S)CC1=O    CON1CC(S)C=C1O    0.800             0.805
CSC1CC(=O)N(F)C1  CSC1C=C(O)N(F)C1  0.587             0.587
CSC1CC(=O)N(O)C1  CSC1C=C(O)N(O)C1  0.872             0.889
CSC1CNC(=O)C1     CSC1CN=C(O)C1     0.460             0.496
CSC1CNC(=O)C1     CSC1C=C(O)NC1     1.040             1.057
CSN1CC(F)CC1=O    CSN1CC(F)C=C1O    0.892             0.902